**Isomers, computed (gas phase, 298.15 K, ±0.19 kcal/mol)**

C8H12O:

isomer: relative enthalpy (kcal/mol)
CC/C=C/C=C/C(C)=O: 0.0
CC/C=C\C=C\C(C)=O: 1.4
CC/C=C/C=C\C(C)=O: 1.8
CC/C=C\C=C/C(C)=O: 3.9

C7H14N2:

CN(/C=C\N)CC1CC1: 0.0
CN(/C=C/N)CC1CC1: 2.0